Calculated positions (Å) and forces (eV/Å, ±0.009), one bond to hydrogen stretched or pressed. Atoms in the order of the SMILES, hydrogens last

| molecule | bond | relaxed length (Å) | length (Å) | force on H, away from its neighbour (eV/Å) | energy above the relaxed shape (eV) |
| --- | --- | --- | --- | --- | --- |
| C=CCCOC(=O)OCSC | C3–H15 | 1.090 | 0.959 | 6.362 | 0.366 |
| C#CC/C=C\[C@@H]1C[C@@H]1B(O)O | C1–H12 | 1.060 | 1.166 | -3.158 | 0.184 |

## C=CCCOC(=O)OCSC

atom x y z Fx Fy Fz
C1 2.501 0.899 -3.890 -0.018 -0.035 -0.021
C2 2.262 1.168 -2.609 0.066 0.132 0.123
C3 1.269 0.434 -1.761 2.405 4.600 3.106
C4 0.162 1.371 -1.310 0.090 0.122 0.073
O5 -0.791 0.692 -0.475 -0.012 -0.034 0.008
C6 -0.431 0.573 0.800 0.022 0.020 0.031
O7 0.584 0.988 1.299 -0.023 -0.013 -0.018
O8 -1.400 -0.083 1.443 -0.006 -0.003 -0.025
C9 -1.124 -0.299 2.837 -0.003 -0.042 -0.004
S10 -2.549 -1.020 3.617 0.007 0.019 0.011
C11 -2.511 -2.640 2.833 0.029 -0.017 -0.015
H12 3.226 1.464 -4.458 -0.010 -0.010 0.002
H13 1.982 0.097 -4.400 0.001 0.007 -0.013
H14 2.802 1.977 -2.127 0.003 -0.014 -0.024
H15 0.890 -0.297 -2.252 -2.523 -4.838 -3.271
H16 1.761 0.035 -0.873 0.042 0.079 0.049
H17 -0.419 1.725 -2.156 -0.007 -0.010 -0.018
H18 0.571 2.221 -0.766 -0.032 -0.007 -0.016
H19 -0.917 0.649 3.326 0.004 0.021 0.012
H20 -0.255 -0.948 2.928 -0.011 0.014 0.003
H21 -3.352 -3.202 3.230 -0.008 -0.005 0.007
H22 -1.587 -3.162 3.075 -0.015 0.011 -0.008
H23 -2.621 -2.543 1.756 0.000 0.003 0.006

## C#CC/C=C\[C@@H]1C[C@@H]1B(O)O

atom x y z Fx Fy Fz
C1 2.794 3.377 1.029 2.582 1.008 1.637
C2 1.829 3.000 0.413 -0.040 -0.017 -0.038
C3 0.644 2.541 -0.315 -0.004 0.003 0.000
C4 -0.273 1.730 0.560 -0.006 0.031 0.023
C5 -0.755 0.513 0.291 -0.004 -0.028 -0.007
C6 -0.489 -0.289 -0.916 -0.021 -0.014 -0.003
C7 -1.534 -1.226 -1.433 0.025 0.002 -0.011
C8 -0.288 -1.811 -0.812 0.021 -0.009 0.000
B9 -0.358 -2.541 0.558 -0.012 -0.003 0.015
O10 -1.458 -2.393 1.350 0.012 -0.007 -0.003
O11 0.642 -3.354 1.021 0.000 0.003 -0.011
H12 3.730 3.743 1.621 -2.534 -0.993 -1.601
H13 0.962 1.974 -1.188 0.000 0.003 0.009
H14 0.111 3.419 -0.689 -0.003 0.001 0.000
H15 -0.560 2.203 1.492 0.009 -0.011 -0.022
H16 -1.413 0.055 1.019 0.004 0.005 -0.002
H17 0.128 0.173 -1.671 0.007 0.006 -0.009
H18 -2.442 -1.312 -0.854 -0.014 0.001 0.010
H19 -1.654 -1.308 -2.502 -0.002 0.003 0.003
H20 0.444 -2.180 -1.521 -0.015 0.008 0.013
H21 -1.368 -2.883 2.170 0.001 0.006 -0.006
H22 1.394 -3.400 0.432 -0.004 0.002 0.004